Distorted molecules: calculated positions (Å), relaxed positions (Å), forces (eV/Å, ±0.009) and work on the way back, half of force times distance (eV); atoms in the order of the SMILES, hydrogens last

## N=C(COc1ccccc1)OCCCl

atom x y z x0 y0 z0 Fx Fy Fz work
N1 2.085 -0.313 -0.064 2.055 -0.313 -0.070 -0.195 0.090 -0.361 0.004
C2 1.589 0.708 0.490 1.557 0.696 0.505 -0.249 0.044 0.690 0.009
C3 0.786 1.844 -0.120 0.779 1.827 -0.128 -0.139 -0.154 -0.482 0.004
O4 0.342 1.545 -1.443 0.343 1.510 -1.425 -0.517 -0.682 0.959 0.020
C5 -0.751 0.679 -1.522 -0.752 0.689 -1.530 0.264 0.974 -1.468 0.011
C6 -1.213 0.485 -2.830 -1.229 0.496 -2.825 -0.105 0.259 -0.147 0.002
C7 -2.334 -0.299 -3.055 -2.328 -0.319 -3.040 -0.234 -1.074 1.374 0.020
C8 -2.973 -0.984 -1.982 -2.961 -0.948 -1.970 3.253 3.062 0.476 0.077
C9 -2.474 -0.726 -0.684 -2.476 -0.752 -0.685 -2.563 -2.072 -0.888 0.030
C10 -1.427 0.101 -0.472 -1.370 0.062 -0.451 2.316 0.533 1.955 0.076
O11 1.696 0.930 1.820 1.664 0.912 1.829 -0.074 -0.440 0.084 0.006
C12 2.301 -0.128 2.615 2.317 -0.102 2.588 1.011 1.697 -0.733 0.040
C13 1.478 -1.340 2.734 1.468 -1.341 2.745 -0.489 -0.156 1.407 0.010
Cl14 -0.106 -0.979 3.483 -0.106 -0.961 3.495 -0.137 0.023 -0.033 0.000
H15 1.847 -0.286 -1.055 1.849 -0.266 -1.065 0.135 -0.036 0.041 0.000
H16 -0.045 2.125 0.548 -0.050 2.104 0.524 0.298 -0.191 -0.261 0.004
H17 1.439 2.699 -0.239 1.436 2.690 -0.228 0.105 0.188 0.082 -0.001
H18 -0.720 0.998 -3.658 -0.728 0.996 -3.642 -0.079 -0.200 0.340 0.003
H19 -2.688 -0.485 -4.041 -2.695 -0.462 -4.046 -0.148 0.114 -0.682 0.004
H20 -3.788 -1.570 -2.135 -3.819 -1.583 -2.139 -2.097 -1.636 -0.409 0.044
H21 -2.974 -1.268 0.138 -2.952 -1.238 0.155 0.529 0.555 -0.302 0.012
H22 -0.987 0.163 0.542 -1.010 0.179 0.560 -0.575 0.121 -0.602 0.002
H23 2.525 0.386 3.550 2.510 0.356 3.553 -0.223 -0.345 0.066 0.007
H24 3.244 -0.385 2.129 3.254 -0.380 2.106 0.023 -0.153 0.062 -0.001
H25 1.957 -2.050 3.404 1.973 -2.048 3.398 0.105 -0.004 -0.116 0.001
H26 1.294 -1.778 1.797 1.267 -1.804 1.786 -0.215 -0.519 -1.050 0.015

Sum of the work: 0.400 eV. Energy above the relaxed shape: 0.391 eV

## C[S@@](=O)[C@@H]1NC(=O)[C@@H]1CCl

atom x y z x0 y0 z0 Fx Fy Fz work
C1 -2.501 -0.143 -0.120 -2.524 -0.151 -0.092 -1.167 -0.390 2.223 0.046
S2 -1.063 -0.727 -0.905 -1.058 -0.754 -0.926 0.460 -0.726 -1.180 0.023
O3 -1.287 -0.561 -2.382 -1.270 -0.548 -2.381 0.210 0.060 0.799 0.003
C4 0.024 0.657 -0.442 0.034 0.640 -0.456 0.957 -0.364 -0.695 0.013
N5 1.140 0.711 -1.430 1.130 0.709 -1.399 -1.095 0.029 2.776 0.048
C6 2.098 0.464 -0.511 2.117 0.445 -0.486 2.632 -0.534 0.644 0.038
O7 3.311 0.292 -0.574 3.300 0.279 -0.568 -1.861 0.294 -0.074 0.008
C8 1.112 0.442 0.684 1.087 0.427 0.669 -0.866 -0.766 -1.519 0.028
C9 1.101 -0.840 1.481 1.103 -0.857 1.455 0.826 -0.919 -1.269 0.025
Cl10 -0.221 -0.910 2.647 -0.218 -0.898 2.659 -0.023 0.098 0.262 0.002
H11 -2.343 -0.070 1.001 -2.324 -0.077 0.975 0.022 -0.033 -1.302 0.017
H12 -2.784 0.807 -0.518 -2.787 0.812 -0.522 -0.107 0.656 -0.320 0.002
H13 -3.337 -0.852 -0.263 -3.314 -0.874 -0.279 0.581 0.208 -0.163 0.006
H14 -0.573 1.546 -0.425 -0.572 1.546 -0.395 -0.232 0.604 0.160 0.002
H15 1.118 0.703 -2.401 1.103 0.682 -2.407 -0.019 -0.054 -1.849 0.006
H16 1.190 1.276 1.320 1.176 1.288 1.328 0.175 1.109 0.724 0.008
H17 0.974 -1.717 0.794 0.978 -1.728 0.819 0.130 0.746 0.685 0.005
H18 2.085 -0.936 1.968 2.037 -0.941 2.003 -0.624 -0.020 0.097 0.017

Sum of the work: 0.298 eV. Energy above the relaxed shape: 0.296 eV

## CC(=O)O/C=C\C(=O)OCc1ccc(F)cc1

atom x y z x0 y0 z0 Fx Fy Fz work
C1 -3.038 3.651 1.594 -3.038 3.654 1.584 -0.472 0.047 -1.524 0.008
C2 -1.872 4.015 0.752 -1.844 4.012 0.762 2.235 1.259 0.156 0.030
O3 -1.340 5.114 0.686 -1.357 5.097 0.630 -1.039 -1.732 -0.261 0.031
O4 -1.314 2.877 0.165 -1.352 2.882 0.151 -1.130 0.253 0.433 0.019
C5 -0.240 3.013 -0.635 -0.249 3.039 -0.627 0.172 2.248 0.289 0.030
C6 0.312 2.001 -1.281 0.316 2.017 -1.275 0.980 0.050 -0.776 0.000
C7 -0.167 0.611 -1.241 -0.162 0.626 -1.240 0.270 0.313 0.189 0.003
O8 -1.145 0.189 -0.675 -1.155 0.218 -0.690 -0.194 0.082 0.005 0.002
O9 0.687 -0.153 -1.927 0.686 -0.160 -1.939 -0.222 -0.822 -0.439 0.006
C10 0.312 -1.565 -1.972 0.356 -1.565 -1.949 3.938 -0.296 0.680 0.094
C11 0.921 -2.281 -0.731 0.885 -2.262 -0.731 -3.570 1.071 -0.433 0.074
C12 0.056 -2.471 0.385 0.074 -2.468 0.384 2.237 -0.730 0.062 0.019
C13 0.560 -3.116 1.528 0.571 -3.102 1.516 0.299 0.362 -1.117 0.011
C14 1.901 -3.551 1.508 1.889 -3.521 1.512 -1.409 1.469 -1.372 0.028
F15 2.363 -4.128 2.574 2.376 -4.136 2.602 0.860 -0.979 1.504 0.031
C16 2.733 -3.307 0.421 2.725 -3.333 0.426 0.346 -1.089 1.061 0.015
C17 2.200 -2.703 -0.693 2.209 -2.699 -0.698 1.618 -0.150 -0.473 0.008
H18 -3.789 3.206 0.923 -3.790 3.193 0.948 0.167 -0.042 0.444 0.006
H19 -3.433 4.550 2.022 -3.432 4.546 2.057 -0.128 0.257 0.383 0.006
H20 -2.720 2.930 2.314 -2.751 2.921 2.335 0.021 -0.433 0.505 0.007
H21 0.133 4.069 -0.703 0.137 4.046 -0.678 -0.281 -1.234 0.021 0.014
H22 1.204 2.260 -1.887 1.197 2.223 -1.861 -0.799 -0.495 0.470 0.018
H23 -0.715 -1.664 -2.019 -0.722 -1.673 -2.026 -1.982 -0.189 -0.125 0.008
H24 0.834 -1.942 -2.872 0.831 -1.942 -2.850 -0.549 0.247 0.402 0.005
H25 -0.929 -2.096 0.346 -0.947 -2.115 0.367 -0.876 0.279 0.025 0.005
H26 -0.067 -3.244 2.394 -0.042 -3.272 2.389 0.082 -0.184 0.191 0.003
H27 3.762 -3.684 0.436 3.746 -3.680 0.467 -0.478 0.285 0.051 0.005
H28 2.875 -2.568 -1.521 2.844 -2.545 -1.560 -0.098 0.155 -0.353 0.010

Sum of the work: 0.497 eV. Energy above the relaxed shape: 0.493 eV